# Bond lengths and angles, calculated (isolated molecules, atoms numbered as in the SMILES, hydrogens last)

## COC(=O)C[C@H](C)c1ccccc1

{"bond": "C1-O2", "length_angstrom": 1.432}
{"bond": "O2-C3", "length_angstrom": 1.341}
{"bond": "C3=O4", "length_angstrom": 1.206}
{"bond": "C3-C5", "length_angstrom": 1.506}
{"bond": "C5-C6", "length_angstrom": 1.532}
{"bond": "C6-C7", "length_angstrom": 1.525}
{"bond": "C6-C8", "length_angstrom": 1.512}
{"bond": "C8:C9", "length_angstrom": 1.394}
{"bond": "C9:C10", "length_angstrom": 1.392}
{"bond": "C10:C11", "length_angstrom": 1.389}
{"bond": "C11:C12", "length_angstrom": 1.391}
{"bond": "C12:C13", "length_angstrom": 1.390}
{"bond": "C13:C8", "length_angstrom": 1.397}

{"angle": "C1-O2-C3", "value_degrees": 114.3}
{"angle": "O2-C3-O4", "value_degrees": 123.4}
{"angle": "O2-C3-C5", "value_degrees": 112.1}
{"angle": "O4-C3-C5", "value_degrees": 124.5}
{"angle": "C3-C5-C6", "value_degrees": 111.3}
{"angle": "C5-C6-C7", "value_degrees": 110.4}
{"angle": "C5-C6-C8", "value_degrees": 110.4}
{"angle": "C7-C6-C8", "value_degrees": 112.6}
{"angle": "C6-C8-C9", "value_degrees": 120.3}
{"angle": "C6-C8-C13", "value_degrees": 121.2}
{"angle": "C9-C8-C13", "value_degrees": 118.5}
{"angle": "C8-C9-C10", "value_degrees": 120.9}
{"angle": "C9-C10-C11", "value_degrees": 120.1}
{"angle": "C10-C11-C12", "value_degrees": 119.5}

## CO[C@H](C)CC(=O)O

{"bond": "C1-O2", "length_angstrom": 1.410}
{"bond": "O2-C3", "length_angstrom": 1.419}
{"bond": "C3-C4", "length_angstrom": 1.518}
{"bond": "C3-C5", "length_angstrom": 1.513}
{"bond": "C5-C6", "length_angstrom": 1.504}
{"bond": "C6=O7", "length_angstrom": 1.203}
{"bond": "C6-O8", "length_angstrom": 1.348}

{"angle": "C1-O2-C3", "value_degrees": 112.9}
{"angle": "O2-C3-C4", "value_degrees": 111.1}
{"angle": "O2-C3-C5", "value_degrees": 105.8}
{"angle": "C4-C3-C5", "value_degrees": 111.9}
{"angle": "C3-C5-C6", "value_degrees": 111.4}
{"angle": "C5-C6-O7", "value_degrees": 125.6}
{"angle": "C5-C6-O8", "value_degrees": 111.9}
{"angle": "O7-C6-O8", "value_degrees": 122.5}

## CO[C@H](C)CC(C)C

{"bond": "C1-O2", "length_angstrom": 1.408}
{"bond": "O2-C3", "length_angstrom": 1.421}
{"bond": "C3-C4", "length_angstrom": 1.520}
{"bond": "C3-C5", "length_angstrom": 1.517}
{"bond": "C5-C6", "length_angstrom": 1.527}
{"bond": "C6-C7", "length_angstrom": 1.524}
{"bond": "C6-C8", "length_angstrom": 1.524}

{"angle": "C1-O2-C3", "value_degrees": 113.5}
{"angle": "O2-C3-C4", "value_degrees": 111.7}
{"angle": "O2-C3-C5", "value_degrees": 106.9}
{"angle": "C4-C3-C5", "value_degrees": 111.2}
{"angle": "C3-C5-C6", "value_degrees": 115.3}
{"angle": "C5-C6-C7", "value_degrees": 112.1}
{"angle": "C5-C6-C8", "value_degrees": 109.7}
{"angle": "C7-C6-C8", "value_degrees": 110.3}

## CO[C@H](C)CSC

{"bond": "C1-O2", "length_angstrom": 1.409}
{"bond": "O2-C3", "length_angstrom": 1.418}
{"bond": "C3-C4", "length_angstrom": 1.521}
{"bond": "C3-C5", "length_angstrom": 1.517}
{"bond": "C5-S6", "length_angstrom": 1.804}
{"bond": "S6-C7", "length_angstrom": 1.802}

{"angle": "C1-O2-C3", "value_degrees": 113.3}
{"angle": "O2-C3-C4", "value_degrees": 111.3}
{"angle": "O2-C3-C5", "value_degrees": 107.3}
{"angle": "C4-C3-C5", "value_degrees": 110.9}
{"angle": "C3-C5-S6", "value_degrees": 115.1}
{"angle": "C5-S6-C7", "value_degrees": 101.0}

## CO[C@H](C)Cc1ccccc1

{"bond": "C1-O2", "length_angstrom": 1.408}
{"bond": "O2-C3", "length_angstrom": 1.419}
{"bond": "C3-C4", "length_angstrom": 1.519}
{"bond": "C3-C5", "length_angstrom": 1.525}
{"bond": "C5-C6", "length_angstrom": 1.503}
{"bond": "C6:C7", "length_angstrom": 1.394}
{"bond": "C7:C8", "length_angstrom": 1.391}
{"bond": "C8:C9", "length_angstrom": 1.390}
{"bond": "C9:C10", "length_angstrom": 1.391}
{"bond": "C10:C11", "length_angstrom": 1.390}
{"bond": "C11:C6", "length_angstrom": 1.396}

{"angle": "C1-O2-C3", "value_degrees": 113.5}
{"angle": "O2-C3-C4", "value_degrees": 111.9}
{"angle": "O2-C3-C5", "value_degrees": 105.6}
{"angle": "C4-C3-C5", "value_degrees": 112.3}
{"angle": "C3-C5-C6", "value_degrees": 113.0}
{"angle": "C5-C6-C7", "value_degrees": 121.3}
{"angle": "C5-C6-C11", "value_degrees": 120.3}
{"angle": "C7-C6-C11", "value_degrees": 118.4}
{"angle": "C6-C7-C8", "value_degrees": 120.9}
{"angle": "C7-C8-C9", "value_degrees": 120.1}
{"angle": "C8-C9-C10", "value_degrees": 119.6}
{"angle": "C9-C10-C11", "value_degrees": 120.1}
{"angle": "C10-C11-C6", "value_degrees": 120.9}